Proton affinities of CS(=O)(=O)c1cc2ccc(S)cc2o1 (calculated, gas phase, 298.15 K, ±2 kJ/mol)

ion formed	atom	proton affinity (kJ/mol)
CS(=O)(=[OH+])c1cc2ccc(S)cc2o1	O	823.1
CS(=O)(=O)c1cc2ccc([SH2+])cc2o1	S	776.8